**Conformers, calculated (gas phase, atoms numbered as in the SMILES, hydrogens last, ±0.1 kcal/mol)**

C=CC1=CCC[C@@H]1N(C)C

conformer	shape	ΔE (kcal/mol)
1	C1-C2-C3-C4 176°; C6-C7-N8-C9 -55°	0.00
2	C1-C2-C3-C4 -32°; C6-C7-N8-C9 -52°	1.99
3	C1-C2-C3-C4 -167°; C6-C7-N8-C9 -65°	2.31
4	C1-C2-C3-C4 35°; C6-C7-N8-C9 -66°	3.23
5	C1-C2-C3-C4 29°; C6-C7-N8-C9 77°	4.22

C=CC1=CCC[C@@H]1Oc1ccccc1

conformer	shape	ΔE (kcal/mol)
1	C1-C2-C3-C4 176°; C6-C7-O8-C9 79°; C7-O8-C9-C10 177°	0.00
2	C1-C2-C3-C4 -175°; C6-C7-O8-C9 79°; C7-O8-C9-C10 -5°	0.70

C=CC1=CCC[C@@H]1[N+](=O)[O-]

conformer	shape	ΔE (kcal/mol)
1	C1-C2-C3-C4 177°; C6-C7-N8-O9 -50°	0.00
2	C1-C2-C3-C4 30°; C6-C7-N8-O9 149°	2.84

C=CC1=CCC[C@@H]1c1ccc(OC)cc1

conformer	shape	ΔE (kcal/mol)
1	C1-C2-C3-C4 175°; C6-C7-C8-C9 -79°; C10-C11-O12-C13 0°	0.00
2	C1-C2-C3-C4 175°; C6-C7-C8-C9 101°; C10-C11-O12-C13 0°	0.01
3	C1-C2-C3-C4 -172°; C6-C7-C8-C9 106°; C10-C11-O12-C13 0°	0.35
4	C1-C2-C3-C4 30°; C6-C7-C8-C9 109°; C10-C11-O12-C13 -1°	2.58